**Calculated bond lengths and angles of CCc1ccnc(CC)n1 (gas phase, atoms numbered as in the SMILES, hydrogens last)**

bond: length (Å)
C1-C2: 1.527
C2-C3: 1.499
C3:C4: 1.390
C4:C5: 1.385
C5:N6: 1.333
N6:C7: 1.339
C7-C8: 1.498
C8-C9: 1.528
C7:N10: 1.336
N10:C3: 1.338
C1-H11: 1.088
C1-H12: 1.089
C1-H13: 1.088
C2-H14: 1.090
C2-H15: 1.090
C4-H16: 1.080
C5-H17: 1.083
C8-H18: 1.088
C8-H19: 1.088
C9-H20: 1.089
C9-H21: 1.088
C9-H22: 1.089

angle: value (degrees)
C1-C2-C3: 111.2
C2-C3-C4: 122.5
C2-C3-N10: 116.6
C4-C3-N10: 120.9
C3-C4-C5: 117.1
C4-C5-N6: 122.7
C5-N6-C7: 116.0
N6-C7-C8: 117.0
N6-C7-N10: 125.9
C8-C7-N10: 117.1
C7-C8-C9: 110.6
C7-N10-C3: 117.5